Conformers (computed, gas phase, atoms numbered as in the SMILES, hydrogens last, from a machine-learned potential, ±0.004 eV)

COC(=O)S[C@H]1NC[C@](Br)([C@@](O)(F)c2cccnn2)CS1:

| conformer | shape | relative energy (eV) |
| --- | --- | --- |
| 1 | C1-O2-C3-O4 1°; O2-C3-S5-C6 -172°; C3-S5-C6-N7 75°; C8-C9-C11-O12 -56°; C9-C11-O12-H29 -91°; S5 on C6 axial; Br10 on C9 equatorial; C11 on C9 axial; hydrogen bond N7-H···O12 2.29 Å; hydrogen bond O12-H···N19 2.11 Å | 0.000 |
| 2 | C1-O2-C3-O4 -1°; O2-C3-S5-C6 176°; C3-S5-C6-N7 77°; C8-C9-C11-O12 -59°; C9-C11-O12-H29 -120°; S5 on C6 equatorial; Br10 on C9 axial; C11 on C9 equatorial; hydrogen bond O12-H···N19 1.94 Å | 0.074 |
| 3 | C1-O2-C3-O4 0°; O2-C3-S5-C6 178°; C3-S5-C6-N7 66°; C8-C9-C11-O12 -61°; C9-C11-O12-H29 -114°; hydrogen bond N7-H···O4 2.24 Å; hydrogen bond O12-H···N19 1.98 Å | 0.098 |
| 4 | C1-O2-C3-O4 1°; O2-C3-S5-C6 -174°; C3-S5-C6-N7 -64°; C8-C9-C11-O12 -173°; C9-C11-O12-H29 -125°; hydrogen bond N7-H···O4 2.23 Å; hydrogen bond O12-H···N19 1.91 Å | 0.141 |
| 5 | C1-O2-C3-O4 1°; O2-C3-S5-C6 -173°; C3-S5-C6-N7 -64°; C8-C9-C11-O12 52°; C9-C11-O12-H29 53°; hydrogen bond N7-H···O4 2.24 Å | 0.159 |

COC(=O)S[C@H]1NC[C@@](Br)([C@](O)(F)c2cccnn2)CS1:

| conformer | shape | relative energy (eV) |
| --- | --- | --- |
| 1 | C1-O2-C3-O4 -1°; O2-C3-S5-C6 174°; C3-S5-C6-N7 160°; C8-C9-C11-O12 172°; C9-C11-O12-H29 123°; S5 on C6 axial; Br10 on C9 axial; C11 on C9 equatorial; hydrogen bond O12-H···N19 1.93 Å | 0.000 |
| 2 | C1-O2-C3-O4 -1°; O2-C3-S5-C6 176°; C3-S5-C6-N7 72°; C8-C9-C11-O12 64°; C9-C11-O12-H29 -35°; S5 on C6 equatorial; Br10 on C9 equatorial; C11 on C9 axial; hydrogen bond O12-H···N7 1.90 Å | 0.013 |
| 3 | C1-O2-C3-O4 2°; O2-C3-S5-C6 -172°; C3-S5-C6-N7 75°; C8-C9-C11-O12 -66°; C9-C11-O12-H29 -48°; S5 on C6 axial; Br10 on C9 axial; C11 on C9 equatorial | 0.037 |
| 4 | C1-O2-C3-O4 -3°; O2-C3-S5-C6 -11°; C3-S5-C6-N7 166°; C8-C9-C11-O12 58°; C9-C11-O12-H29 118°; S5 on C6 axial; Br10 on C9 axial; C11 on C9 equatorial; hydrogen bond O12-H···N19 1.96 Å | 0.037 |
| 5 | C1-O2-C3-O4 1°; O2-C3-S5-C6 -174°; C3-S5-C6-N7 80°; C8-C9-C11-O12 62°; C9-C11-O12-H29 114°; hydrogen bond O12-H···N19 1.99 Å | 0.092 |

COC(=O)S[C@H]1NC[C@@](Br)([C@@](O)(F)c2cccnn2)CS1:

| conformer | shape | relative energy (eV) |
| --- | --- | --- |
| 1 | C1-O2-C3-O4 0°; O2-C3-S5-C6 179°; C3-S5-C6-N7 59°; C8-C9-C11-O12 64°; C9-C11-O12-H29 -118°; S5 on C6 axial; Br10 on C9 axial; C11 on C9 equatorial; hydrogen bond N7-H···O4 2.19 Å; hydrogen bond O12-H···N19 1.96 Å | 0.000 |
| 2 | C1-O2-C3-O4 0°; O2-C3-S5-C6 176°; C3-S5-C6-N7 69°; C8-C9-C11-O12 -168°; C9-C11-O12-H29 -119°; hydrogen bond O12-H···N19 1.98 Å | 0.127 |
| 3 | C1-O2-C3-O4 1°; O2-C3-S5-C6 -173°; C3-S5-C6-N7 -65°; C8-C9-C11-O12 57°; C9-C11-O12-H29 -121°; hydrogen bond N7-H···O4 2.24 Å; hydrogen bond O12-H···N19 1.95 Å | 0.133 |
| 4 | C1-O2-C3-O4 1°; O2-C3-S5-C6 179°; C3-S5-C6-N7 59°; C8-C9-C11-O12 -176°; C9-C11-O12-H29 -121°; S5 on C6 axial; Br10 on C9 axial; C11 on C9 equatorial; hydrogen bond N7-H···O4 2.20 Å; hydrogen bond O12-H···N19 1.98 Å | 0.139 |
| 5 | C1-O2-C3-O4 -3°; O2-C3-S5-C6 -5°; C3-S5-C6-N7 161°; C8-C9-C11-O12 64°; C9-C11-O12-H29 -119°; S5 on C6 axial; Br10 on C9 axial; C11 on C9 equatorial; hydrogen bond O12-H···N19 1.96 Å | 0.233 |

COC(=O)S[C@H]1OC[C@H](S(N)(=O)=O)[C@H](CF)C[C@@]1(F)S(N)(=O)=O:

| conformer | shape | relative energy (eV) |
| --- | --- | --- |
| 1 | C1-O2-C3-O4 -1°; O2-C3-S5-C6 179°; C3-S5-C6-O7 87°; C8-C9-S10-N11 162°; C9-S10-N11-H31 -136° | 0.000 |
| 2 | C1-O2-C3-O4 1°; O2-C3-S5-C6 -172°; C3-S5-C6-O7 76°; C8-C9-S10-N11 60°; C9-S10-N11-H31 -124° | 0.010 |
| 3 | C1-O2-C3-O4 -1°; O2-C3-S5-C6 -7°; C3-S5-C6-O7 97°; C8-C9-S10-N11 67°; C9-S10-N11-H31 -124° | 0.041 |
| 4 | C1-O2-C3-O4 2°; O2-C3-S5-C6 178°; C3-S5-C6-O7 127°; C8-C9-S10-N11 68°; C9-S10-N11-H31 108°; hydrogen bond N21-H···O4 2.14 Å | 0.103 |
| 5 | C1-O2-C3-O4 -3°; O2-C3-S5-C6 -177°; C3-S5-C6-O7 -44°; C8-C9-S10-N11 64°; C9-S10-N11-H31 -127°; hydrogen bond N21-H···O4 1.98 Å | 0.121 |